**Calculated bonds broken and formed (isolated molecules, 298.15 K, bond dissociation enthalpies in kcal/mol, from a machine-learned potential, ±0.6 kcal/mol)**

C=CC(CC(C)=O)NC=COC(C)=O + Br -> CC(=O)Br + C=CC(CC(C)=O)NC=CO; broken C-O in C=CC(CC(C)=O)NC=COC(C)=O 61.6, Br-H in Br 87.2; formed C-Br in CC(=O)Br 69.3, O-H in C=CC(CC(C)=O)NC=CO 69.9; ΔH 148.8 - 139.2 = 9.6 kcal/mol